# Calculated deprotonation enthalpies (gas phase, 298.15 K, ±2 kJ/mol)

## ON=Cc1cnccn1

ion formed: atom, deprotonation enthalpy (kJ/mol)
- [O-]N=Cc1cnccn1: O, 1443

## CC(=O)C(O)C(=O)OCBr

- CC(=O)[C-](O)C(=O)OCBr: C, 1389
- [CH2-]C(=O)C(O)C(=O)OCBr: C, 1454
- CC(=O)C([O-])C(=O)OCBr: O, 1478